Conformers of COOC(=O)Cc1ccc(C)cc1, calculated (gas phase, atoms numbered as in the SMILES, hydrogens last, from a machine-learned potential, ±0.4 kJ/mol)

{"conformer": "1", "shape": "C1-O2-O3-C4 88°; O2-O3-C4-O5 -2°; O3-C4-C6-C7 94°; C4-C6-C7-C8 70°", "energy_above_the_lowest_kj_per_mol": 0.00}
{"conformer": "2", "shape": "C1-O2-O3-C4 88°; O2-O3-C4-O5 -1°; O3-C4-C6-C7 90°; C4-C6-C7-C8 73°", "energy_above_the_lowest_kj_per_mol": 0.06}
{"conformer": "3", "shape": "C1-O2-O3-C4 88°; O2-O3-C4-O5 -2°; O3-C4-C6-C7 93°; C4-C6-C7-C8 75°", "energy_above_the_lowest_kj_per_mol": 0.13}
{"conformer": "4", "shape": "C1-O2-O3-C4 -91°; O2-O3-C4-O5 7°; O3-C4-C6-C7 98°; C4-C6-C7-C8 -112°", "energy_above_the_lowest_kj_per_mol": 1.96}
{"conformer": "5", "shape": "C1-O2-O3-C4 121°; O2-O3-C4-O5 179°; O3-C4-C6-C7 -72°; C4-C6-C7-C8 -52°", "energy_above_the_lowest_kj_per_mol": 3.96}